## Computed enthalpies of isomers of C10H12O2 (isolated molecules, 298.15 K, ±0.2 kcal/mol)

{"isomer": "CO/C=C/c1cccc(CO)c1", "delta_h_relative_to_the_lowest_isomer_listed_kcal_per_mol": 0.0}
{"isomer": "CO/C=C\\c1cccc(CO)c1", "delta_h_relative_to_the_lowest_isomer_listed_kcal_per_mol": 0.7}